# Geometry of COC(=O)[C@H]1SC[C@H](CCCc2cnncn2)C[C@@H]2CCC[C@H]21, C17H25N3O2S (computed, gas phase, Å, at the energy minimum)

48
C17H25N3O2S
C 3.7786 -0.0832 -0.7329
O 2.6485 -0.4349 0.0814
C 2.5732 -1.7276 0.4016
O 3.3861 -2.5511 0.0562
C 1.3362 -2.0987 1.2061
S 1.0548 -0.9250 2.5764
C -0.7076 -0.5144 2.5441
C -1.1586 0.4133 1.4125
C -2.3085 1.3067 1.8853
C -2.6917 2.4404 0.9339
C -1.5664 3.4492 0.6737
C -0.5350 2.9956 -0.3181
C 0.8412 3.0575 -0.0498
N 1.7556 2.6536 -0.9150
N 1.3443 2.1712 -2.0915
C 0.0384 2.1475 -2.3208
N -0.9397 2.5379 -1.4941
C -1.5336 -0.3602 0.1525
C -0.3783 -1.1063 -0.4956
C -0.7188 -1.6597 -1.8814
C 0.3615 -2.7071 -2.1155
C 0.4177 -3.4334 -0.7710
C 0.1232 -2.3410 0.2936
H 4.6997 -0.3210 -0.2075
H 3.6825 0.9817 -0.9073
H 3.7486 -0.6350 -1.6693
H 1.5906 -3.0538 1.6626
H -1.3210 -1.4148 2.5960
H -0.8195 -0.0053 3.5041
H -0.2977 1.0471 1.1851
H -2.0343 1.7474 2.8491
H -3.1914 0.6864 2.0699
H -3.5301 2.9825 1.3731
H -3.0417 2.0532 -0.0229
H -1.0712 3.7139 1.6104
H -2.0042 4.3664 0.2729
H 1.2147 3.4294 0.8951
H -0.2579 1.7644 -3.2879
H -2.3360 -1.0681 0.3954
H -1.9441 0.3321 -0.5852
H 0.4553 -0.4087 -0.6141
H -0.7505 -0.8781 -2.6410
H -1.7024 -2.1400 -1.8560
H 1.3153 -2.2133 -2.3179
H 0.1514 -3.3770 -2.9475
H -0.3684 -4.1885 -0.7349
H 1.3680 -3.9354 -0.5997
H -0.6771 -2.6958 0.9459

Rotational constants (GHz): 0.334, 0.217, 0.191